**Bonds broken and formed (calculated, isolated molecules, 298.15 K, bond dissociation enthalpies in kJ/mol, ±2 kJ/mol)**

CCC1CCCC(F)N1 + N → NCC1CCCC(F)N1 + C: ΔH 26.2 kJ/mol
  broken: C-C in CCC1CCCC(F)N1 375.9, N-H in N 448.6
  formed: C-N in NCC1CCCC(F)N1 360.3, C-H in C 438.0